**Computed conformers of CN(C)[C@H]1CC[C@H](CF)C1=O (isolated molecules, atoms numbered as in the SMILES, hydrogens last, ±0.4 kJ/mol)**

conformer	shape	ΔE (kJ/mol)
1	C1-N2-C4-C5 50°; C6-C7-C8-F9 -55°	0.00
2	C1-N2-C4-C5 -73°; C6-C7-C8-F9 -55°	0.03
3	C1-N2-C4-C5 55°; C6-C7-C8-F9 -51°	0.64
4	C1-N2-C4-C5 -62°; C6-C7-C8-F9 65°	5.73
5	C1-N2-C4-C5 -64°; C6-C7-C8-F9 -54°	8.83